Bond dissociation enthalpies, computed (isolated molecules, 298.15 K, from a machine-learned potential, ±0.4 kcal/mol):

**FC(F)(F)C1CCS1**

bond: radicals formed | bond dissociation enthalpy (kcal/mol)
C-F: [F] + F[C](F)C1CCS1 | 125.5
C-H: FC(F)(F)C1[CH]CS1 + [H] | 100.4
C-H: FC(F)(F)C1C[CH]S1 + [H] | 94.7
C-H: FC(F)(F)[C]1CCS1 + [H] | 93.9
C-C: F[C](F)F + [CH]1CCS1 | 93.8

**CC#CCC(C)C**

C-C: [CH3] + [C]#CCC(C)C | 125.0
C-C: [C]#CC + [CH2]C(C)C | 124.9
C-H: [CH2]C(C)CC#CC + [H] | 101.9
C-H: CC#CC[C](C)C + [H] | 97.9
C-H: [CH2]C#CCC(C)C + [H] | 90.7
C-C: CC#CC[CH]C + [CH3] | 89.6
C-H: CC#C[CH]C(C)C + [H] | 89.4
C-C: [CH2]C#CC + C[CH]C | 77.0

**Cn1c(N)nnc1O**

C-O: Cn1[c]nnc1N + [OH] | 119.6
C-N: Cn1[c]nnc1O + [NH2] | 111.8
C-H: [CH2]n1c(N)nnc1O + [H] | 95.6
N-H: Cn1c([NH])nnc1O + [H] | 83.8
O-H: Cn1c(N)nnc1[O] + [H] | 74.2
C-N: [CH3] + NC1=NN=C(O)[N]1 | 63.9

**C=CCC(S)=NO**

C-H: [CH]=CCC(S)=NO + [H] | 111.5
C-H: C=[C]CC(S)=NO + [H] | 109.0
C-C: [CH]=C + [CH2]C(S)=NO | 89.8
O-H: C=CCC(S)=N[O] + [H] | 87.5
C-S: C=CC[C]=NO + [SH] | 84.7
C-H: C=C[CH]C(S)=NO + [H] | 84.6
S-H: C=CCC([S])=NO + [H] | 83.9
C-C: [CH2]C=C + ON=[C]S | 83.4
N-O: C=CCC(=[N])S + [OH] | 63.1

**C=COC(=O)CO**

C-H: [CH]=COC(=O)CO + [H] | 114.3
C-H: C=[C]OC(=O)CO + [H] | 113.5
O-H: C=COC(=O)C[O] + [H] | 109.6
C-O: [CH]=C + [O]C(=O)CO | 103.4
C-C: C=CO[C]=O + [CH2]O | 90.7
C-O: [CH2]C(=O)OC=C + [OH] | 90.2
C-H: C=COC(=O)[CH]O + [H] | 84.0
C-O: C=C[O] + O=[C]CO | 77.3

**CC#CCO[SiH3]**

C-C: [CH3] + [C]#CCO[SiH3] | 126.3
C-C: [C]#CC + [CH2]O[SiH3] | 119.6
O-Si: CC#CC[O] + [SiH3] | 112.6
Si-H: CC#CCO[SiH2] + [H] | 93.0
C-H: [CH2]C#CCO[SiH3] + [H] | 91.3
C-H: CC#C[CH]O[SiH3] + [H] | 84.2
C-O: [CH2]C#CC + [O][SiH3] | 82.4

**O=COCCBr**

C-H: O=[C]OCCBr + [H] | 99.5
C-O: [CH]=O + [O]CCBr | 99.3
C-H: O=COC[CH]Br + [H] | 98.9
C-H: O=CO[CH]CBr + [H] | 95.1
C-C: [CH2]OC=O + [CH2]Br | 88.8
C-O: [O]C=O + [CH2]CBr | 88.6
C-Br: [CH2]COC=O + [Br] | 70.7

**O=CCC=CC(=O)CF**

C-H: O=CCC=[C]C(=O)CF + [H] | 111.5
C-H: O=CC[C]=CC(=O)CF + [H] | 108.3
C-F: [CH2]C(=O)C=CCC=O + [F] | 104.0
C-C: [CH]=CCC=O + O=[C]CF | 97.4
C-C: [CH2]C=O + [CH]=CC(=O)CF | 94.8
C-H: O=CCC=CC(=O)[CH]F + [H] | 90.5
C-H: O=[C]CC=CC(=O)CF + [H] | 89.5
C-C: O=[C]C=CCC=O + [CH2]F | 82.7
C-H: O=C[CH]C=CC(=O)CF + [H] | 80.0
C-C: [CH]=O + [CH2]C=CC(=O)CF | 64.3